## Bond dissociation enthalpies (calculated, isolated molecules, 298.15 K, some bonds left out, from a machine-learned potential, ±2 kJ/mol)

### NCC1CCCC(C=O)O1

bond	radicals formed	bond dissociation enthalpy (kJ/mol)
C-C	NCC1CCC[CH]O1 + formyl radical ([CH]=O)	335
C-C	[CH2]N + O=CC1CCC[CH]O1	344
C-N	amino radical ([NH2]) + [CH2]C1CCCC(C=O)O1	366
C-H	NCC1CCCC([C]=O)O1 + hydrogen atom ([H])	376
C-H	N[CH]C1CCCC(C=O)O1 + hydrogen atom ([H])	385
C-H	NC[C]1CCCC(C=O)O1 + hydrogen atom ([H])	402
C-H	NCC1C[CH]CC(C=O)O1 + hydrogen atom ([H])	415
N-H	[NH]CC1CCCC(C=O)O1 + hydrogen atom ([H])	420
C-H	NCC1[CH]CCC(C=O)O1 + hydrogen atom ([H])	421
C-H	NCC1CC[CH]C(C=O)O1 + hydrogen atom ([H])	421

### O=C1CC(O)CCN1c1ccccc1

bond	radicals formed	bond dissociation enthalpy (kJ/mol)
C-H	O=C1CC(O)C[CH]N1c1ccccc1 + hydrogen atom ([H])	383
C-O	O=C1C[CH]CCN1c1ccccc1 + hydroxyl radical ([OH])	396
C-H	O=C1[CH]C(O)CCN1c1ccccc1 + hydrogen atom ([H])	397
C-H	O=C1C[C](O)CCN1c1ccccc1 + hydrogen atom ([H])	397
C-H	O=C1CC(O)[CH]CN1c1ccccc1 + hydrogen atom ([H])	422
C-N	O=C1CC(O)CC[N]1 + phenyl radical ([c]1ccccc1)	436
O-H	[O]C1CCN(c2ccccc2)C(=O)C1 + hydrogen atom ([H])	447
C-H	O=C1CC(O)CCN1c1[c]cccc1 + hydrogen atom ([H])	469
C-H	O=C1CC(O)CCN1c1c[c]ccc1 + hydrogen atom ([H])	471
C-H	O=C1CC(O)CCN1c1cc[c]cc1 + hydrogen atom ([H])	474

### N#CC1CC1(N)C#Cc1ncnn1C(F)F

bond	radicals formed	bond dissociation enthalpy (kJ/mol)
C-N	N#CC1C[C]1C#Cc1ncnn1C(F)F + amino radical ([NH2])	368
C-N	N#CC1CC1(N)C#CC1=NC=N[N]1 + F[CH]F	397
N-H	N#CC1CC1([NH])C#Cc1ncnn1C(F)F + hydrogen atom ([H])	419
C-H	N#CC1CC1(N)C#Cc1ncnn1[C](F)F + hydrogen atom ([H])	443
C-H	N#C[C]1CC1(N)C#Cc1ncnn1C(F)F + hydrogen atom ([H])	445
C-H	N#CC1[CH]C1(N)C#Cc1ncnn1C(F)F + hydrogen atom ([H])	464
C-F	N#CC1CC1(N)C#Cc1ncnn1[CH]F + fluorine atom ([F])	493
C-H	N#CC1CC1(N)C#Cc1n[c]nn1C(F)F + hydrogen atom ([H])	498
C-C	N#CC1C[C]1N + [C]#Cc1ncnn1C(F)F	536
C-C	[C]#N + NC1(C#Cc2ncnn2C(F)F)[CH]C1	546
C-C	[C]#CC1(N)CC1C#N + FC(F)n1[c]ncn1	610